# Calculated bonds broken and formed (gas phase, 298.15 K, bond dissociation enthalpies in kJ/mol, ±3 kJ/mol)

CC(CCCc1ccccc1)Cc1ccccc1 + [H][H] (hydrogen) → CC(C)CCCc1ccccc1 + c1ccccc1 (benzene); broken C-C in CC(CCCc1ccccc1)Cc1ccccc1 437.4, H-H in [H][H] (hydrogen) 435.4; formed C-H in CC(C)CCCc1ccccc1 425.6, C-H in c1ccccc1 (benzene) 471.0; ΔH 872.8 - 896.6 = -23.8 kJ/mol

CC(CCCc1ccccc1)N(C)C + CCl (chloromethane) → CCc1ccccc1 (ethylbenzene) + CC(CCCl)N(C)C; broken C-C in CC(CCCc1ccccc1)N(C)C 324.6, C-Cl in CCl (chloromethane) 349.7; formed C-C in CCc1ccccc1 (ethylbenzene) 324.2, C-Cl in CC(CCCl)N(C)C 358.9; ΔH 674.3 - 683.1 = -8.8 kJ/mol